**Computed electron affinities of radicals (gas phase, 298.15 K, ±2 kJ/mol)**

radical,anion,electron affinity (kJ/mol)
[O]C(O)CCc1ccccc1,[O-]C(O)CCc1ccccc1,244